# Reaction enthalpies from bond strengths (calculated, gas phase, 298.15 K, bond dissociation enthalpies in kJ/mol, ±2 kJ/mol)

Cc1cccc(C(=O)OCC(F)(F)F)c1 + Cl -> Cc1cccc(C(=O)OC(Cl)C(F)(F)F)c1 + [H][H]; broken C-H in Cc1cccc(C(=O)OCC(F)(F)F)c1 416, Cl-H in Cl 431; formed C-Cl in Cc1cccc(C(=O)OC(Cl)C(F)(F)F)c1 335, H-H in [H][H] 435; ΔH 847 - 770 = 77 kJ/mol

CC(=O)c1cocc1[N+](=O)[O-] + Cl -> CC(=O)c1cocc1Cl + O=[NH+][O-]; broken C-N in CC(=O)c1cocc1[N+](=O)[O-] 305, Cl-H in Cl 431; formed C-Cl in CC(=O)c1cocc1Cl 417, N-H in O=[NH+][O-] 294; ΔH 736 - 711 = 25 kJ/mol

CC(O)=CC(C)(C)C + C -> CC(C)=CC(C)(C)C + O; broken C-O in CC(O)=CC(C)(C)C 444, C-H in C 438; formed C-C in CC(C)=CC(C)(C)C 396, O-H in O 496; ΔH 882 - 892 = -10 kJ/mol